**Electron affinities of radicals, computed (isolated molecules, 298.15 K, from a machine-learned potential, ±0.5 kcal/mol)**

radical,anion,electron affinity (kcal/mol)
CC(=O)[CH]C1CC1,CC(=O)[CH-]C1CC1,36.5
[CH2]C(=O)NCOCCC,[CH2-]C(=O)NCOCCC,38.9
[CH2]C(=O)CC1CC1,[CH2-]C(=O)CC1CC1,43.4
CCCOC[N]C(C)=O,CCCOC[N-]C(C)=O,65.5